Computed conformers of CCCCC[C@@H]1CO1 (gas phase, atoms numbered as in the SMILES, hydrogens last, from a machine-learned potential, ±0.1 kcal/mol)

{"conformer": "1", "shape": "C1-C2-C3-C4 180°; C2-C3-C4-C5 -178°; C3-C4-C5-C6 -179°; C4-C5-C6-C7 145°", "relative_energy_kcal_per_mol": 0.00}
{"conformer": "2", "shape": "C1-C2-C3-C4 180°; C2-C3-C4-C5 -179°; C3-C4-C5-C6 -63°; C4-C5-C6-C7 154°", "relative_energy_kcal_per_mol": 0.35}
{"conformer": "3", "shape": "C1-C2-C3-C4 -176°; C2-C3-C4-C5 -62°; C3-C4-C5-C6 -59°; C4-C5-C6-C7 153°", "relative_energy_kcal_per_mol": 0.38}
{"conformer": "4", "shape": "C1-C2-C3-C4 -180°; C2-C3-C4-C5 178°; C3-C4-C5-C6 66°; C4-C5-C6-C7 140°", "relative_energy_kcal_per_mol": 0.47}
{"conformer": "5", "shape": "C1-C2-C3-C4 177°; C2-C3-C4-C5 66°; C3-C4-C5-C6 177°; C4-C5-C6-C7 145°", "relative_energy_kcal_per_mol": 0.58}